# Enthalpies of homolysis (calculated, gas phase, 298.15 K, from a machine-learned potential, ±0.6 kcal/mol)

## O=C(C[N+](=O)[O-])NCS

bond,radicals formed,enthalpy of homolysis (kcal/mol)
C-N,[CH2]C(=O)NCS + O=[N+][O-],54.6
C-S,[CH2]NC(=O)C[N+](=O)[O-] + [SH] (sulfanyl radical),68.8
C-C,O=[C]NCS + [CH2][N+](=O)[O-],86.3
S-H,O=C(C[N+](=O)[O-])NC[S] + [H] (hydrogen atom),88.4
C-H,O=C(C[N+](=O)[O-])N[CH]S + [H] (hydrogen atom),92.5
C-N,[NH]C(=O)C[N+](=O)[O-] + [CH2]S,93.2
C-H,O=C([CH][N+](=O)[O-])NCS + [H] (hydrogen atom),97.3
C-N,O=[C]C[N+](=O)[O-] + [NH]CS,99.6
N-H,O=C(C[N+](=O)[O-])[N]CS + [H] (hydrogen atom),109.6

## O=C(C[N+](=O)[O-])NC[N+](=O)[O-]

bond,radicals formed,enthalpy of homolysis (kcal/mol)
C-N,[CH2]C(=O)NC[N+](=O)[O-] + O=[N+][O-],53.8
C-N,[CH2]NC(=O)C[N+](=O)[O-] + O=[N+][O-],54.2
C-C,O=[C]NC[N+](=O)[O-] + [CH2][N+](=O)[O-],86.9
C-H,O=C(C[N+](=O)[O-])N[CH][N+](=O)[O-] + [H] (hydrogen atom),90.6
C-H,O=C([CH][N+](=O)[O-])NC[N+](=O)[O-] + [H] (hydrogen atom),96.5
C-N,O=[C]C[N+](=O)[O-] + [NH]C[N+](=O)[O-],98.1
C-N,[NH]C(=O)C[N+](=O)[O-] + [CH2][N+](=O)[O-],98.7
N-H,O=C(C[N+](=O)[O-])[N]C[N+](=O)[O-] + [H] (hydrogen atom),113.3

## O=C(C[N+](=O)[O-])NCc1ccccc1

bond,radicals formed,enthalpy of homolysis (kcal/mol)
C-N,[CH2]C(=O)NCc1ccccc1 + O=[N+][O-],55.5
C-H,O=C(C[N+](=O)[O-])N[CH]c1ccccc1 + [H] (hydrogen atom),82.8
C-C,O=[C]NCc1ccccc1 + [CH2][N+](=O)[O-],86.0
C-N,[NH]C(=O)C[N+](=O)[O-] + [CH2]c1ccccc1 (benzyl radical),87.0
C-H,O=C([CH][N+](=O)[O-])NCc1ccccc1 + [H] (hydrogen atom),96.1
C-C,[CH2]NC(=O)C[N+](=O)[O-] + [c]1ccccc1 (phenyl radical),96.5
C-N,O=[C]C[N+](=O)[O-] + [NH]Cc1ccccc1,100.8
N-H,O=C(C[N+](=O)[O-])[N]Cc1ccccc1 + [H] (hydrogen atom),110.3
C-H,O=C(C[N+](=O)[O-])NCc1[c]cccc1 + [H] (hydrogen atom),112.6
C-H,O=C(C[N+](=O)[O-])NCc1c[c]ccc1 + [H] (hydrogen atom),112.7
C-H,O=C(C[N+](=O)[O-])NCc1cc[c]cc1 + [H] (hydrogen atom),112.9

## O=C(Cc1ccc(Cl)cc1)NCc1ccco1

bond,radicals formed,enthalpy of homolysis (kcal/mol)
C-C,O=[C]NCc1ccco1 + [CH2]c1ccc(Cl)cc1,76.3
C-H,O=C(Cc1ccc(Cl)cc1)N[CH]c1ccco1 + [H] (hydrogen atom),80.7
C-N,[NH]C(=O)Cc1ccc(Cl)cc1 + [CH2]c1ccco1,81.1
C-H,O=C([CH]c1ccc(Cl)cc1)NCc1ccco1 + [H] (hydrogen atom),86.1
C-Cl,O=C(Cc1cc[c]cc1)NCc1ccco1 + [Cl] (chlorine atom),97.0
C-N,O=[C]Cc1ccc(Cl)cc1 + [NH]Cc1ccco1,99.4
C-C,[CH2]C(=O)NCc1ccco1 + Clc1cc[c]cc1,100.8
C-C,[CH2]NC(=O)Cc1ccc(Cl)cc1 + [c]1ccco1,105.0
N-H,O=C(Cc1ccc(Cl)cc1)[N]Cc1ccco1 + [H] (hydrogen atom),107.2
C-H,O=C(Cc1[c]cc(Cl)cc1)NCc1ccco1 + [H] (hydrogen atom),112.8
C-H,O=C(Cc1c[c]c(Cl)cc1)NCc1ccco1 + [H] (hydrogen atom),114.5
C-H,O=C(Cc1ccc(Cl)cc1)NCc1cc[c]o1 + [H] (hydrogen atom),119.8
C-H,O=C(Cc1ccc(Cl)cc1)NCc1c[c]co1 + [H] (hydrogen atom),119.9
C-H,O=C(Cc1ccc(Cl)cc1)NCc1[c]cco1 + [H] (hydrogen atom),120.5

## O=C(Cc1ccc(F)cc1)NCCCO

bond,radicals formed,enthalpy of homolysis (kcal/mol)
C-C,O=[C]NCCCO + [CH2]c1ccc(F)cc1,75.4
C-C,[CH2]NC(=O)Cc1ccc(F)cc1 + [CH2]CO,85.3
C-H,O=C([CH]c1ccc(F)cc1)NCCCO + [H] (hydrogen atom),86.4
C-C,[CH2]CNC(=O)Cc1ccc(F)cc1 + [CH2]O,89.1
C-H,O=C(Cc1ccc(F)cc1)N[CH]CCO + [H] (hydrogen atom),92.4
C-H,O=C(Cc1ccc(F)cc1)NCC[CH]O + [H] (hydrogen atom),93.6
C-O,[CH2]CCNC(=O)Cc1ccc(F)cc1 + [OH] (hydroxyl radical),95.8
C-N,O=[C]Cc1ccc(F)cc1 + [NH]CCCO,98.0
C-C,[CH2]C(=O)NCCCO + Fc1cc[c]cc1,98.1
C-H,O=C(Cc1ccc(F)cc1)NC[CH]CO + [H] (hydrogen atom),98.8
C-N,[NH]C(=O)Cc1ccc(F)cc1 + [CH2]CCO,99.2
O-H,[O]CCCNC(=O)Cc1ccc(F)cc1 + [H] (hydrogen atom),106.2
N-H,O=C(Cc1ccc(F)cc1)[N]CCCO + [H] (hydrogen atom),107.1
C-H,O=C(Cc1c[c]c(F)cc1)NCCCO + [H] (hydrogen atom),112.7
C-H,O=C(Cc1[c]cc(F)cc1)NCCCO + [H] (hydrogen atom),113.5
C-F,O=C(Cc1cc[c]cc1)NCCCO + [F] (fluorine atom),126.3

## O=C(Cc1ccccc1)NCBr

bond,radicals formed,enthalpy of homolysis (kcal/mol)
C-Br,[CH2]NC(=O)Cc1ccccc1 + [Br] (bromine atom),64.5
C-C,O=[C]NCBr + [CH2]c1ccccc1 (benzyl radical),78.2
C-H,O=C([CH]c1ccccc1)NCBr + [H] (hydrogen atom),88.2
C-H,O=C(Cc1ccccc1)N[CH]Br + [H] (hydrogen atom),95.8
C-N,[NH]C(=O)Cc1ccccc1 + [CH2]Br,97.2
C-N,O=[C]Cc1ccccc1 + [NH]CBr,98.1
C-C,[CH2]C(=O)NCBr + [c]1ccccc1 (phenyl radical),100.0
N-H,O=C(Cc1ccccc1)[N]CBr + [H] (hydrogen atom),109.6
C-H,O=C(Cc1c[c]ccc1)NCBr + [H] (hydrogen atom),112.8
C-H,O=C(Cc1[c]cccc1)NCBr + [H] (hydrogen atom),112.8
C-H,O=C(Cc1cc[c]cc1)NCBr + [H] (hydrogen atom),113.1

## O=C(Cc1ccccc1)NCC(F)(F)F

bond,radicals formed,enthalpy of homolysis (kcal/mol)
C-C,O=[C]NCC(F)(F)F + [CH2]c1ccccc1 (benzyl radical),78.1
C-H,O=C([CH]c1ccccc1)NCC(F)(F)F + [H] (hydrogen atom),89.0
C-C,[CH2]NC(=O)Cc1ccccc1 + F[C](F)F,92.9
C-H,O=C(Cc1ccccc1)N[CH]C(F)(F)F + [H] (hydrogen atom),94.6
C-N,[NH]C(=O)Cc1ccccc1 + [CH2]C(F)(F)F,98.4
C-N,O=[C]Cc1ccccc1 + [NH]CC(F)(F)F,99.1
C-C,[CH2]C(=O)NCC(F)(F)F + [c]1ccccc1 (phenyl radical),100.5
N-H,O=C(Cc1ccccc1)[N]CC(F)(F)F + [H] (hydrogen atom),109.5
C-H,O=C(Cc1c[c]ccc1)NCC(F)(F)F + [H] (hydrogen atom),112.8
C-H,O=C(Cc1[c]cccc1)NCC(F)(F)F + [H] (hydrogen atom),112.9
C-H,O=C(Cc1cc[c]cc1)NCC(F)(F)F + [H] (hydrogen atom),113.1
C-F,O=C(Cc1ccccc1)NC[C](F)F + [F] (fluorine atom),127.9

## O=C(Cc1ccccc1)NCC1CC1

bond,radicals formed,enthalpy of homolysis (kcal/mol)
C-C,O=[C]NCC1CC1 + [CH2]c1ccccc1 (benzyl radical),76.4
C-H,O=C([CH]c1ccccc1)NCC1CC1 + [H] (hydrogen atom),89.2
C-H,O=C(Cc1ccccc1)N[CH]C1CC1 + [H] (hydrogen atom),92.0
C-C,[CH2]NC(=O)Cc1ccccc1 + [CH]1CC1,92.5
C-N,[NH]C(=O)Cc1ccccc1 + [CH2]C1CC1,94.8
C-N,O=[C]Cc1ccccc1 + [NH]CC1CC1,98.3
C-C,[CH2]C(=O)NCC1CC1 + [c]1ccccc1 (phenyl radical),100.5
C-H,O=C(Cc1ccccc1)NC[C]1CC1 + [H] (hydrogen atom),106.7
N-H,O=C(Cc1ccccc1)[N]CC1CC1 + [H] (hydrogen atom),107.2
C-H,O=C(Cc1ccccc1)NCC1[CH]C1 + [H] (hydrogen atom),108.9
C-H,O=C(Cc1c[c]ccc1)NCC1CC1 + [H] (hydrogen atom),112.7
C-H,O=C(Cc1[c]cccc1)NCC1CC1 + [H] (hydrogen atom),112.9
C-H,O=C(Cc1cc[c]cc1)NCC1CC1 + [H] (hydrogen atom),113.0